# Computed bonds broken and formed (isolated molecules, 298.15 K, bond dissociation enthalpies in kcal/mol, ±0.5 kcal/mol)

CCN=CCC(C)C + chloromethane, CCl → methane, C + CCN=CC(Cl)C(C)C; broken H-C in CCN=CCC(C)C 88.0, C-Cl in chloromethane, CCl 83.6; formed H-C in methane, C 104.7, C-Cl in CCN=CC(Cl)C(C)C 72.4; ΔH 171.6 - 177.1 = -5.5 kcal/mol

NC(CCCO)B(O)O + water, O → NC(O)(CCCO)B(O)O + hydrogen, [H][H]; broken C-H in NC(CCCO)B(O)O 81.0, O-H in water, O 118.6; formed C-O in NC(O)(CCCO)B(O)O 82.0, H-H in hydrogen, [H][H] 104.1; ΔH 199.6 - 186.1 = 13.5 kcal/mol

C=CCCC(=O)OO + chlorine, ClCl → C=CCCl + O=C(CCl)OO; broken C-C in C=CCCC(=O)OO 71.9, Cl-Cl in chlorine, ClCl 57.8; formed C-Cl in C=CCCl 69.4, C-Cl in O=C(CCl)OO 74.5; ΔH 129.7 - 143.9 = -14.2 kcal/mol